**Computed electron affinities of radicals (gas phase, 298.15 K, ±2 kJ/mol)**

radical: anion | electron affinity (kJ/mol)
C=CN1CC(C)[CH]C1=O: C=CN1CC(C)[CH-]C1=O | 174.6
C=CN1CC(C(C)(C)C)[CH]C1=O: C=CN1CC(C(C)(C)C)[CH-]C1=O | 181.1
C=CN1C[C](C(N)=O)CC1=O: C=CN1C[C-](C(N)=O)CC1=O | 184.7
C=CN1C[C](C(=O)OC)CC1=O: C=CN1C[C-](C(=O)OC)CC1=O | 194.8
C=CN1CC(C(=O)OC)[CH]C1=O: C=CN1CC(C(=O)OC)[CH-]C1=O | 204.5
C=CN1C[C](C(=O)O)CC1=O: C=CN1C[C-](C(=O)O)CC1=O | 207.0
C=CN1CC(C(F)(F)F)[CH]C1=O: C=CN1CC(C(F)(F)F)[CH-]C1=O | 221.9
C=CN1CC(C(N)=O)[CH]C1=O: C=CN1CC(C(N)=O)[CH-]C1=O | 224.4
C=CN1CC(C(=O)O)[CH]C1=O: C=CN1CC(C(=O)O)[CH-]C1=O | 242.0
C=CN1CC(C([NH])=O)CC1=O: C=CN1CC(C([NH-])=O)CC1=O | 330.9
C=CN1CC(C([O])=O)CC1=O: C=CN1CC(C(=O)[O-])CC1=O | 381.4